Bond dissociation enthalpy by substituent, calculated (gas phase, 298.15 K, ±0.02 eV)

substituent: molecule | product | bond dissociation enthalpy (eV)
H: CON1CCNCC1 | CON1[CH]CNCC1 + [H] | 4.140
chloro: CON1CCN(Cl)CC1 | CON1[CH]CN(Cl)CC1 + [H] | 4.143
trifluoromethyl: CON1CCN(C(F)(F)F)CC1 | CON1[CH]CN(C(F)(F)F)CC1 + [H] | 4.150
carbamoyl: CON1CCN(C(N)=O)CC1 | CON1[CH]CN(C(N)=O)CC1 + [H] | 4.152
acetyl: CON1CCN(C(C)=O)CC1 | CON1[CH]CN(C(C)=O)CC1 + [H] | 4.156
bromo: CON1CCN(Br)CC1 | CON1[CH]CN(Br)CC1 + [H] | 4.164
hydroxy: CON1CCN(O)CC1 | CON1[CH]CN(O)CC1 + [H] | 4.166
acetamido: CON1CCN(NC(C)=O)CC1 | CON1[CH]CN(NC(C)=O)CC1 + [H] | 4.168
methoxy: CON1CCN(OC)CC1 | CON1[CH]CN(OC)CC1 + [H] | 4.168
fluoro: CON1CCN(F)CC1 | CON1[CH]CN(F)CC1 + [H] | 4.168
amino: CON1CCN(N)CC1 | CON1[CH]CN(N)CC1 + [H] | 4.170
aminomethyl: CON1CCN(CN)CC1 | CON1[CH]CN(CN)CC1 + [H] | 4.171
ethyl: CCN1CCN(OC)CC1 | CCN1C[CH]N(OC)CC1 + [H] | 4.171
formyl: CON1CCN(C=O)CC1 | CON1[CH]CN(C=O)CC1 + [H] | 4.171
mercapto: CON1CCN(S)CC1 | CON1[CH]CN(S)CC1 + [H] | 4.172
methoxycarbonyl: COC(=O)N1CCN(OC)CC1 | COC(=O)N1C[CH]N(OC)CC1 + [H] | 4.174
cyclopropyl: CON1CCN(C2CC2)CC1 | CON1[CH]CN(C2CC2)CC1 + [H] | 4.175
tert-butyl: CON1CCN(C(C)(C)C)CC1 | CON1[CH]CN(C(C)(C)C)CC1 + [H] | 4.175
benzyl: CON1CCN(Cc2ccccc2)CC1 | CON1[CH]CN(Cc2ccccc2)CC1 + [H] | 4.175
hydroxymethyl: CON1CCN(CO)CC1 | CON1[CH]CN(CO)CC1 + [H] | 4.175
methyl: CON1CCN(C)CC1 | CON1[CH]CN(C)CC1 + [H] | 4.176
isopropyl: CON1CCN(C(C)C)CC1 | CON1[CH]CN(C(C)C)CC1 + [H] | 4.176
nitro: CON1CCN([N+](=O)[O-])CC1 | CON1[CH]CN([N+](=O)[O-])CC1 + [H] | 4.177
carboxy: CON1CCN(C(=O)O)CC1 | CON1[CH]CN(C(=O)O)CC1 + [H] | 4.177
phenyl: CON1CCN(c2ccccc2)CC1 | CON1[CH]CN(c2ccccc2)CC1 + [H] | 4.177
ethynyl: C#CN1CCN(OC)CC1 | C#CN1C[CH]N(OC)CC1 + [H] | 4.181
acetoxy: CON1CCN(OC(C)=O)CC1 | CON1[CH]CN(OC(C)=O)CC1 + [H] | 4.182
cyano: CON1CCN(C#N)CC1 | CON1[CH]CN(C#N)CC1 + [H] | 4.183
methylthio: CON1CCN(SC)CC1 | CON1[CH]CN(SC)CC1 + [H] | 4.184
vinyl: C=CN1CCN(OC)CC1 | C=CN1C[CH]N(OC)CC1 + [H] | 4.185
dimethylamino: CON1CCN(N(C)C)CC1 | CON1[CH]CN(N(C)C)CC1 + [H] | 4.185
methylsulfonyl: CON1CCN(S(C)(=O)=O)CC1 | CON1[CH]CN(S(C)(=O)=O)CC1 + [H] | 4.195

H: methoxycarbonylbenzene (COC(=O)c1ccccc1) | COC(=O)c1c[c]ccc1 + [H] | 4.897
formyl: COC(=O)c1ccccc1C=O | COC(=O)c1c[c]ccc1C=O + [H] | 4.905
cyclopropyl: COC(=O)c1ccccc1C1CC1 | COC(=O)c1c[c]ccc1C1CC1 + [H] | 4.906
carboxy: COC(=O)c1ccccc1C(=O)O | COC(=O)c1c[c]ccc1C(=O)O + [H] | 4.907
benzyl: COC(=O)c1ccccc1Cc1ccccc1 | COC(=O)c1c[c]ccc1Cc1ccccc1 + [H] | 4.907
ethyl: CCc1ccccc1C(=O)OC | CCc1cc[c]cc1C(=O)OC + [H] | 4.907
isopropyl: COC(=O)c1ccccc1C(C)C | COC(=O)c1c[c]ccc1C(C)C + [H] | 4.907
aminomethyl: COC(=O)c1ccccc1CN | COC(=O)c1c[c]ccc1CN + [H] | 4.908
carbamoyl: COC(=O)c1ccccc1C(N)=O | COC(=O)c1c[c]ccc1C(N)=O + [H] | 4.909
methyl: COC(=O)c1ccccc1C | COC(=O)c1c[c]ccc1C + [H] | 4.909
hydroxymethyl: COC(=O)c1ccccc1CO | COC(=O)c1c[c]ccc1CO + [H] | 4.909
vinyl: C=Cc1ccccc1C(=O)OC | C=Cc1cc[c]cc1C(=O)OC + [H] | 4.909
acetyl: COC(=O)c1ccccc1C(C)=O | COC(=O)c1c[c]ccc1C(C)=O + [H] | 4.910
methylsulfonyl: COC(=O)c1ccccc1S(C)(=O)=O | COC(=O)c1c[c]ccc1S(C)(=O)=O + [H] | 4.910
phenyl: COC(=O)c1ccccc1-c1ccccc1 | COC(=O)c1c[c]ccc1-c1ccccc1 + [H] | 4.910
tert-butyl: COC(=O)c1ccccc1C(C)(C)C | COC(=O)c1c[c]ccc1C(C)(C)C + [H] | 4.911
methoxycarbonyl: COC(=O)c1ccccc1C(=O)OC | COC(=O)c1c[c]ccc1C(=O)OC + [H] | 4.911
ethynyl: C#Cc1ccccc1C(=O)OC | C#Cc1cc[c]cc1C(=O)OC + [H] | 4.914
trifluoromethyl: COC(=O)c1ccccc1C(F)(F)F | COC(=O)c1c[c]ccc1C(F)(F)F + [H] | 4.918
cyano: COC(=O)c1ccccc1C#N | COC(=O)c1c[c]ccc1C#N + [H] | 4.920
bromo: COC(=O)c1ccccc1Br | COC(=O)c1c[c]ccc1Br + [H] | 4.923
acetoxy: COC(=O)c1ccccc1OC(C)=O | COC(=O)c1c[c]ccc1OC(C)=O + [H] | 4.927
mercapto: COC(=O)c1ccccc1S | COC(=O)c1c[c]ccc1S + [H] | 4.929
nitro: COC(=O)c1ccccc1[N+](=O)[O-] | COC(=O)c1c[c]ccc1[N+](=O)[O-] + [H] | 4.930
chloro: COC(=O)c1ccccc1Cl | COC(=O)c1c[c]ccc1Cl + [H] | 4.930
acetamido: COC(=O)c1ccccc1NC(C)=O | COC(=O)c1c[c]ccc1NC(C)=O + [H] | 4.931
methylthio: COC(=O)c1ccccc1SC | COC(=O)c1c[c]ccc1SC + [H] | 4.934
dimethylamino: COC(=O)c1ccccc1N(C)C | COC(=O)c1c[c]ccc1N(C)C + [H] | 4.940
fluoro: COC(=O)c1ccccc1F | COC(=O)c1c[c]ccc1F + [H] | 4.941
hydroxy: COC(=O)c1ccccc1O | COC(=O)c1c[c]ccc1O + [H] | 4.943
methoxy: COC(=O)c1ccccc1OC | COC(=O)c1c[c]ccc1OC + [H] | 4.944
amino: COC(=O)c1ccccc1N | COC(=O)c1c[c]ccc1N + [H] | 4.946